## Computed proton affinities (gas phase, 298.15 K, ±2 kJ/mol)

### CN(C)c1cnsc1

ion formed,atom,proton affinity (kJ/mol)
CN(C)c1c[nH+]sc1,N,910
C[NH+](C)c1cnsc1,N,903

### CC(=O)OCC#CCN

ion formed,atom,proton affinity (kJ/mol)
CC(=O)OCC#CC[NH3+],N,929
CC(=O)[OH+]CC#CCN,O,754

### NCc1nc(N)co1

ion formed,atom,proton affinity (kJ/mol)
NCc1[nH+]c(N)co1,N,935
Nc1coc(C[NH3+])n1,N,913
NCc1nc([NH3+])co1,N,858

### NC(=O)N[N+](=O)[O-]

ion formed,atom,proton affinity (kJ/mol)
NC(=[OH+])N[N+](=O)[O-],O,808

### CC(C)C(N)C(=O)OCCN

ion formed,atom,proton affinity (kJ/mol)
CC(C)C(N)C(=O)OCC[NH3+],N,960
CC(C)C([NH3+])C(=O)OCCN,N,957

### CC(=O)OCC(=O)c1cccc(C(C)(C)C)c1

ion formed,atom,proton affinity (kJ/mol)
CC(=O)OCC(=[OH+])c1cccc(C(C)(C)C)c1,O,892

### COC(=O)CN(C)C=CS

ion formed,atom,proton affinity (kJ/mol)
COC(=O)C[NH+](C)C=CS,N,930
COC(=O)CN(C)C=C[SH2+],S,845